Proton affinities, calculated (gas phase, 298.15 K, ±0.5 kcal/mol):

**c1snc2c1CCC2**

ion formed: atom | proton affinity (kcal/mol)
c1s[nH+]c2c1CCC2: N | 217.4

**c1snc2c1COCC2**

c1s[nH+]c2c1COCC2: N | 215.1
c1snc2c1C[OH+]CC2: O | 190.4

**c1snc2c1NCC2**

c1s[nH+]c2c1NCC2: N | 217.5
c1snc2c1[NH2+]CC2: N | 211.7

**c1snc2c1OCCC2**

c1s[nH+]c2c1OCCC2: N | 216.7
c1snc2c1[OH+]CCC2: O | 183.0

**c1snnc1CNC12CCCCC1CNCC2**

c1snnc1C[NH2+]C12CCCCC1CNCC2: N | 238.0
c1snnc1CNC12CCCCC1C[NH2+]CC2: N | 237.2
c1s[nH+]nc1CNC12CCCCC1CNCC2: N | 208.6